Conformers of O=C(Nc1cccnc1)n1cncn1 (computed, gas phase, atoms numbered as in the SMILES, hydrogens last, ±0.1 kcal/mol)

{"conformer": "1", "shape": "O1-C2-N3-C4 0°; C2-N3-C4-C5 0°; O1-C2-N10-C11 0°; hydrogen bond N3-H···N14 2.14 Å", "relative_energy_kcal_per_mol": 0.00}
{"conformer": "2", "shape": "O1-C2-N3-C4 0°; C2-N3-C4-C5 180°; O1-C2-N10-C11 0°; hydrogen bond N3-H···N14 2.13 Å", "relative_energy_kcal_per_mol": 1.11}